Calculated isomers (isolated molecules, 298.15 K)

C13H23N3O3 (±0.8 kcal/mol):

| isomer | relative enthalpy (kcal/mol) |
| --- | --- |
| CC(=O)N[C@@H](C)[C@@H]1CCC[C@@H](N(/C=N/O)C(C)=O)C1 | 31.8 |
| CC(=O)N[C@@H]1CCCN[C@@H](C(N)=O)[C@@H]2C[C@H](O)C[C@H]21 | 0.0 |

C9H10O2 (±0.2 kcal/mol):

| isomer | relative enthalpy (kcal/mol) |
| --- | --- |
| C#CC/C=C\C(=O)CC(C)=O | 2.7 |
| C#CC/C=C/C(=O)CC(C)=O | 0.0 |